Computed geometry (isolated molecules, Å, at the energy minimum)

27
C7H16N2S2
H 1.6368 2.2553 -1.2040
H -1.9984 -1.1781 0.2571
C 1.7839 -3.1880 0.8292
S 0.6070 -1.9327 1.3634
H 1.7916 0.0275 -0.3076
H 0.8100 1.4342 0.8156
H -3.2503 0.5515 1.0700
N -0.3374 2.3878 -0.6445
C -1.2019 0.6581 0.9601
C 0.0590 -1.2950 -0.2496
H -0.2273 -2.1661 -0.8442
H 0.5250 2.7356 -2.4862
H -2.6412 1.9296 1.6812
H -0.3807 2.5533 1.4319
H -0.9487 0.2537 1.9486
N -2.5408 1.2591 0.9295
H 1.8904 -1.3568 -1.3716
H 2.1033 -3.7162 1.7241
C -1.2165 -0.4797 -0.0518
C 0.6490 2.0771 -1.6278
H 2.6562 -2.7476 0.3533
S 0.7224 0.4075 -2.4095
C 1.2117 -0.5979 -0.9851
H 1.3076 -3.8958 0.1528
H -1.2867 2.3189 -0.9839
C -0.2112 1.7836 0.6712
H -1.5128 -0.0791 -1.0224
SMILES: CS[C@@H]1CSCNC[C@@H](N)C1

27
C7H16N2S2
H 0.1581 1.1534 -3.2877
H -1.3642 -0.3896 -3.7232
C -0.8229 -0.5346 -2.7895
S 0.2972 -1.4228 2.0187
H -1.4590 1.0974 -0.1559
C -1.0712 -1.6575 -0.2505
S -2.0964 -1.1014 -1.6315
C 0.6607 1.2486 -0.1485
H -1.5524 -2.5488 0.1504
H 2.6138 1.5803 0.3602
H 0.8235 -0.7294 4.2075
N -0.1483 0.6944 -2.4444
H 1.9983 0.2053 0.9964
C -0.6442 0.8119 0.5130
H 0.5153 2.3091 -0.3727
H 1.8473 1.0370 -1.9035
H -0.1305 -1.3748 -2.9219
H -0.1076 -1.9743 -0.6513
C 0.9505 0.5690 -1.4899
C -0.9084 -0.6472 0.8929
N 1.7875 1.1727 0.7799
H -0.8017 -0.1843 3.7646
H 0.6383 0.6802 3.1439
C 0.2240 -0.2875 3.4150
H -0.7543 1.4141 1.4161
H -1.8584 -0.6380 1.4345
H 1.2052 -0.4831 -1.3223
SMILES: CS[C@@H]1CSCNC[C@H](N)C1

41
C17H19N3OS
H -1.5389 -2.5231 0.0589
H -2.7674 -2.4729 -1.1930
C 3.3900 1.7000 0.4318
C -2.3717 -0.3676 1.3679
O 2.3016 2.2673 1.1446
C -4.0431 1.3966 1.2856
H 3.8367 2.5008 -0.1552
H 0.3286 0.7015 -2.9036
H -2.6617 1.5454 3.8963
C 4.7225 -0.9174 -1.5099
C 1.9032 1.2074 -1.5346
H 1.4644 -1.9558 -0.5822
C 2.7987 0.5918 -0.4456
H -4.0931 -0.2850 -1.4984
C -1.0084 -1.3349 -1.6781
N -1.4165 -0.8786 2.2345
C 0.9300 -1.1477 -0.0692
H 5.4908 -1.5169 -1.9315
C -3.7548 -0.0259 -0.5018
C -2.7305 -0.7657 0.0761
N -4.3971 1.0156 0.0644
C -2.0291 -1.8697 -0.6624
H 4.1296 1.2803 1.1202
H 0.3348 -1.5990 0.7230
C -3.0329 0.7173 1.9571
C 0.0515 -0.4191 -1.0779
H 1.4997 -0.5894 -2.6633
H -0.5236 -2.1819 -2.1732
H 2.6738 -0.8493 1.1469
C 1.9800 -0.2449 0.5634
N -2.4522 0.8539 3.2010
H -0.8931 -0.2248 4.1777
H -1.5459 -0.7816 -2.4532
C 0.9407 0.2006 -2.1508
H 2.5478 1.6495 -2.2954
H -0.4589 0.3991 -0.5585
S 1.2866 1.0275 1.6785
C -1.5041 -0.1206 3.2965
C 3.8506 -0.2350 -1.0315
H -4.5694 2.2374 1.7194
H 1.3309 2.0149 -1.0745
SMILES: C#C[C@@]12CC[C@@H](CCc3cncc4[nH]cnc34)C[C@@H]1SOC2

41
C17H19N3OS
N 2.6756 -1.6392 -0.0612
C 2.9946 1.2567 2.0569
C -2.2871 0.7267 -3.7927
C -2.5697 0.9230 -0.3111
N 1.9755 1.1712 2.9042
C 0.1512 -1.9706 1.7985
H -0.7544 -1.2678 -2.0597
H -2.6169 0.5295 -4.7824
C -1.2398 -1.4297 1.4158
H -1.5460 3.4092 -1.7479
C -1.4568 1.2593 -1.3095
H -3.6103 -0.8196 0.4218
H -3.2729 -0.8418 -1.3004
H 4.3004 -1.4297 -1.4002
C 1.2058 -0.8968 1.8572
H 4.8413 0.7024 -0.1738
C 3.1755 0.2725 1.0937
C -1.8918 0.9558 -2.6770
H -2.0013 -2.0168 1.9333
H 0.0823 -2.4274 2.7871
H -2.2499 1.2521 0.6804
H -3.4795 1.4700 -0.5610
H -1.3316 -0.4153 1.8100
H 0.4386 -1.6162 -0.8184
H -1.8628 -2.4861 -0.3256
H 0.4649 -2.7555 1.1099
H 0.3194 0.1217 3.5154
C -0.2244 0.4384 -0.8959
H -0.0321 0.6790 0.1522
S 1.1013 1.1689 -1.8723
C -0.9010 2.6797 -1.2636
C -1.6034 -1.4529 -0.0787
C -2.8501 -0.5866 -0.3269
H -0.7229 2.9653 -0.2216
O 0.3266 2.6750 -1.9929
C -0.4655 -1.0487 -1.0298
N 4.1017 0.0800 0.0928
C 3.7381 -1.0609 -0.5583
C 2.2948 -0.8131 0.9852
C 1.1288 0.1288 2.7942
H 3.6542 2.1097 2.1521
SMILES: C#C[C@@]12CC[C@H](CCc3cncc4[nH]cnc34)C[C@H]1SOC2

24
C9H12N2O
H -1.0575 -0.2437 2.6611
H -2.1090 1.3334 0.6926
H 1.4527 0.2672 1.0217
C -0.8133 -0.8442 -2.1080
C -0.4164 0.1898 0.0292
H 1.0376 2.1617 2.4701
H -0.4968 -1.4740 -2.9281
C 1.3775 -1.2766 -0.9887
C 0.4145 0.4979 1.2553
C -0.0076 -0.4075 2.4127
C 0.3380 1.9698 1.6573
N 2.0782 -1.2009 -2.1532
H 1.8092 -0.5590 -2.8736
C 0.0315 -0.6153 -1.0228
N -2.5388 0.4785 -1.1136
H 3.0080 -1.5796 -2.1600
H 0.1306 -1.4537 2.1487
C -2.0827 -0.2878 -2.1059
C -1.7117 0.7021 -0.0919
H -2.7637 -0.4659 -2.9277
O 1.7928 -1.8696 -0.0118
H 0.5888 -0.1914 3.2992
H 0.5933 2.6252 0.8251
H -0.6551 2.2438 2.0124
SMILES: CC(C)c1cnccc1C(N)=O

32
C17H14S
C 2.7378 3.6950 -1.8872
H -3.9746 -2.1533 -2.5693
C -3.2310 -4.1623 0.0514
C -3.4886 -2.5066 -1.6709
C 1.8458 2.4617 0.4605
H -4.6472 -4.3120 -1.5584
H 3.9677 1.9522 -2.1401
C 1.1060 -0.7715 1.9218
H 2.1957 1.6216 2.4029
H -1.7648 -3.7332 1.5544
H -2.1786 -0.8145 -1.5520
C 0.2597 -1.8249 1.4816
H 0.6605 2.4516 2.2329
C -2.2324 -3.3976 0.6388
C 1.3569 3.7096 0.0864
S -0.6992 0.3248 0.4961
H 3.0803 4.1683 -2.7963
H 3.1643 0.8576 -0.0791
C 0.7143 0.4575 1.4706
C 2.7888 1.8349 -0.3554
H -3.5219 -5.0995 0.5043
C -2.4806 -1.7462 -1.0917
C -0.7735 -1.3898 0.6938
C -1.8382 -2.1813 0.0712
C 1.7983 4.3252 -1.0822
C 1.3588 1.7868 1.7215
C 3.2350 2.4474 -1.5183
C -3.8655 -3.7194 -1.1049
H 1.9738 -0.9127 2.5494
H 1.4064 5.2933 -1.3608
H 0.4215 -2.8661 1.7168
H 0.6245 4.2036 0.7122
SMILES: c1ccc(Cc2ccc(-c3ccccc3)s2)cc1